Computed conformers (gas phase, atoms numbered as in the SMILES, hydrogens last, ±0.1 kcal/mol)

**Nc1ccc([C@H](O)S)cc1**

conformer	shape	relative energy (kcal/mol)
1	H11-N1-C2-C3 157°; C4-C5-C6-O7 -156°; C5-C6-O7-H16 -165°; C5-C6-S8-H17 50°	0.00
2	H11-N1-C2-C3 26°; C4-C5-C6-O7 178°; C5-C6-O7-H16 -74°; C5-C6-S8-H17 -172°	0.16
3	H11-N1-C2-C3 -156°; C4-C5-C6-O7 -131°; C5-C6-O7-H16 49°; C5-C6-S8-H17 -179°	1.50
4	H11-N1-C2-C3 -27°; C4-C5-C6-O7 -144°; C5-C6-O7-H16 50°; C5-C6-S8-H17 46°	2.08
5	H11-N1-C2-C3 -27°; C4-C5-C6-O7 43°; C5-C6-O7-H16 -179°; C5-C6-S8-H17 -71°	2.36

**OC(O)S**

conformer	shape	relative energy (kcal/mol)
1	H5-O1-C2-O3 -59°; O1-C2-O3-H7 -65°; O1-C2-S4-H8 178°	0.00
2	H5-O1-C2-O3 76°; O1-C2-O3-H7 -71°; O1-C2-S4-H8 -43°	0.62
3	H5-O1-C2-O3 62°; O1-C2-O3-H7 64°; O1-C2-S4-H8 156°	0.64
4	H5-O1-C2-O3 82°; O1-C2-O3-H7 -87°; O1-C2-S4-H8 64°	4.13

**O[C@H](S)Br**

conformer	shape	relative energy (kcal/mol)
1	H5-O1-C2-S3 48°; O1-C2-S3-H7 59°	0.00
2	H5-O1-C2-S3 55°; O1-C2-S3-H7 -158°	1.44
3	H5-O1-C2-S3 49°; O1-C2-S3-H7 -91°	1.64

**O[C@H](S)C(F)F**

conformer	shape	relative energy (kcal/mol)
1	H7-O1-C2-S3 -39°; O1-C2-S3-H9 -65°; O1-C2-C4-F5 -168°	0.00
2	H7-O1-C2-S3 48°; O1-C2-S3-H9 69°; O1-C2-C4-F5 -173°	0.48
3	H7-O1-C2-S3 -44°; O1-C2-S3-H9 -64°; O1-C2-C4-F5 61°	0.95
4	H7-O1-C2-S3 173°; O1-C2-S3-H9 -66°; O1-C2-C4-F5 -55°	1.04
5	H7-O1-C2-S3 -176°; O1-C2-S3-H9 52°; O1-C2-C4-F5 -60°	2.26

**O[C@H](S)C1CC1**

conformer	shape	relative energy (kcal/mol)
1	H7-O1-C2-S3 -41°; O1-C2-S3-H9 -70°; O1-C2-C4-C5 40°	0.00
2	H7-O1-C2-S3 41°; O1-C2-S3-H9 64°; O1-C2-C4-C5 38°	0.51
3	H7-O1-C2-S3 -41°; O1-C2-S3-H9 -67°; O1-C2-C4-C5 -83°	0.72
4	H7-O1-C2-S3 64°; O1-C2-S3-H9 56°; O1-C2-C4-C5 157°	1.20
5	H7-O1-C2-S3 -50°; O1-C2-S3-H9 -54°; O1-C2-C4-C5 164°	1.40

**O[C@H](S)C1CCC1**

conformer	shape	relative energy (kcal/mol)
1	H8-O1-C2-S3 -45°; O1-C2-S3-H10 -68°; O1-C2-C4-C5 56°	0.00
2	H8-O1-C2-S3 -47°; O1-C2-S3-H10 -66°; O1-C2-C4-C5 -65°	0.09
3	H8-O1-C2-S3 53°; O1-C2-S3-H10 60°; O1-C2-C4-C5 -63°	0.40
4	H8-O1-C2-S3 49°; O1-C2-S3-H10 59°; O1-C2-C4-C5 55°	0.53
5	H8-O1-C2-S3 -46°; O1-C2-S3-H10 -65°; O1-C2-C4-C5 -66°	0.84